Conformers of O=C1C[C@H]1c1ccc([N+](=O)[O-])cc1 (computed, isolated molecules, atoms numbered as in the SMILES, hydrogens last, ±0.4 kJ/mol):

conformer: shape | energy above the lowest (kJ/mol)
- 1: C3-C4-C5-C6 65°; C7-C8-N9-O10 0° | 0.00
- 2: C3-C4-C5-C6 -67°; C7-C8-N9-O10 0° | 1.05